Conformers (computed, gas phase, atoms numbered as in the SMILES, hydrogens last, machine-learned potential, ±0.4 kJ/mol)

OC[C@H](Cl)CCOC(F)(F)F

| conformer | shape | relative energy (kJ/mol) |
| --- | --- | --- |
| 1 | H12-O1-C2-C3 59°; O1-C2-C3-Cl4 -62°; C2-C3-C5-C6 -177°; C3-C5-C6-O7 62°; C5-C6-O7-C8 180° | 0.00 |
| 2 | H12-O1-C2-C3 -64°; O1-C2-C3-Cl4 64°; C2-C3-C5-C6 -176°; C3-C5-C6-O7 175°; C5-C6-O7-C8 179° | 5.00 |
| 3 | H12-O1-C2-C3 -63°; O1-C2-C3-Cl4 68°; C2-C3-C5-C6 -55°; C3-C5-C6-O7 -51°; C5-C6-O7-C8 -99° | 5.20 |
| 4 | H12-O1-C2-C3 65°; O1-C2-C3-Cl4 -66°; C2-C3-C5-C6 61°; C3-C5-C6-O7 -73°; C5-C6-O7-C8 -180° | 5.47 |
| 5 | H12-O1-C2-C3 174°; O1-C2-C3-Cl4 -177°; C2-C3-C5-C6 -178°; C3-C5-C6-O7 60°; C5-C6-O7-C8 -180° | 5.72 |

CC(=O)N/C=C(/NO)n1nc(S)nc1SC(Cl)Cl

| conformer | shape | relative energy (kJ/mol) |
| --- | --- | --- |
| 1 | C1-C2-N4-C5 174°; C2-N4-C5-C6 177°; C5-C6-N7-O8 -99°; C6-N7-O8-H25 -118°; C5-C6-N9-N10 12°; hydrogen bond N4-H···N10 2.05 Å | 0.00 |
| 2 | C1-C2-N4-C5 177°; C2-N4-C5-C6 175°; C5-C6-N7-O8 -100°; C6-N7-O8-H25 -122°; C5-C6-N9-N10 19°; hydrogen bond N4-H···N10 2.07 Å | 1.97 |
| 3 | C1-C2-N4-C5 175°; C2-N4-C5-C6 175°; C5-C6-N7-O8 -101°; C6-N7-O8-H25 -122°; C5-C6-N9-N10 21°; hydrogen bond N4-H···N10 2.08 Å | 3.45 |
| 4 | C1-C2-N4-C5 -2°; C2-N4-C5-C6 177°; C5-C6-N7-O8 -97°; C6-N7-O8-H25 -117°; C5-C6-N9-N10 10°; hydrogen bond N4-H···N10 2.06 Å | 15.66 |
| 5 | C1-C2-N4-C5 177°; C2-N4-C5-C6 -175°; C5-C6-N7-O8 93°; C6-N7-O8-H25 98°; C5-C6-N9-N10 -118° | 23.69 |

CC(=O)N/C=C(\NO)n1nc(S)nc1SC(Cl)Cl

| conformer | shape | relative energy (kJ/mol) |
| --- | --- | --- |
| 1 | C1-C2-N4-C5 -171°; C2-N4-C5-C6 -38°; C5-C6-N7-O8 -103°; C6-N7-O8-H25 -118°; C5-C6-N9-N10 16°; hydrogen bond N7-H···O3 1.84 Å | 0.00 |
| 2 | C1-C2-N4-C5 178°; C2-N4-C5-C6 176°; C5-C6-N7-O8 30°; C6-N7-O8-H25 -138°; C5-C6-N9-N10 -130°; hydrogen bond N4-H···O8 2.13 Å | 3.47 |
| 3 | C1-C2-N4-C5 170°; C2-N4-C5-C6 169°; C5-C6-N7-O8 83°; C6-N7-O8-H25 113°; C5-C6-N9-N10 -1° | 4.25 |
| 4 | C1-C2-N4-C5 4°; C2-N4-C5-C6 -170°; C5-C6-N7-O8 -77°; C6-N7-O8-H25 -111°; C5-C6-N9-N10 -6° | 8.30 |
| 5 | C1-C2-N4-C5 -4°; C2-N4-C5-C6 166°; C5-C6-N7-O8 89°; C6-N7-O8-H25 113°; C5-C6-N9-N10 -3° | 8.41 |

O=C(O)N1C[C@H]1Br

| conformer | shape | relative energy (kJ/mol) |
| --- | --- | --- |
| 1 | O1-C2-O3-H8 -1°; O1-C2-N4-C5 -44° | 0.00 |
| 2 | O1-C2-O3-H8 -3°; O1-C2-N4-C5 37° | 2.49 |
| 3 | O1-C2-O3-H8 -2°; O1-C2-N4-C5 -136° | 6.18 |
| 4 | O1-C2-O3-H8 -173°; O1-C2-N4-C5 -22° | 9.46 |
| 5 | O1-C2-O3-H8 175°; O1-C2-N4-C5 28° | 14.51 |